## Isomers of C8H7N3O (calculated, isolated molecules, 298.15 K, from a machine-learned potential, ±0.5 kcal/mol)

isomer: relative enthalpy (kcal/mol)
- NC(=O)c1ccc2nc[nH]c2c1: 0.0
- Nc1ccnc(-c2ccco2)n1: 28.4
- c1ccc(Oc2cnn[nH]2)cc1: 60.5